Molecules relaxed and distorted: calculated positions (Å); atoms in the order of the SMILES, hydrogens last

**CP(C)[C@@H]1CC[C@H](C(C)(C)C)C1=O**

0.42 eV higher:
atom x y z
C1 -1.82 1.81 2.15
P2 -1.55 1.82 0.35
C3 -1.63 3.64 0.01
C4 0.33 1.66 0.33
C5 0.84 1.63 -1.13
C6 0.70 0.22 -1.57
C7 1.07 -0.62 -0.37
C8 0.58 -2.09 -0.30
C9 0.83 -2.74 -1.66
C10 1.38 -2.83 0.79
C11 -0.91 -2.13 0.00
C12 0.70 0.27 0.85
O13 0.70 -0.05 2.01
H14 -1.65 0.86 2.59
H15 -1.19 2.55 2.70
H16 -2.86 2.12 2.35
H17 -1.00 4.24 0.73
H18 -2.65 3.96 0.16
H19 -1.33 3.86 -0.95
H20 0.73 2.41 0.96
H21 0.29 2.36 -1.75
H22 1.91 1.95 -1.08
H23 -0.38 0.04 -1.82
H24 1.27 -0.04 -2.45
H25 2.20 -0.67 -0.35
H26 1.88 -2.65 -1.96
H27 0.59 -3.77 -1.60
H28 0.28 -2.28 -2.45
H29 2.40 -2.85 0.51
H30 1.02 -3.89 0.84
H31 1.25 -2.39 1.78
H32 -1.50 -1.55 -0.72
H33 -1.27 -3.13 -0.05
H34 -1.14 -1.74 1.02

Relaxed:
atom x y z
C1 -1.83 1.85 2.17
P2 -1.54 1.83 0.36
C3 -1.63 3.64 0.05
C4 0.32 1.65 0.33
C5 0.83 1.67 -1.11
C6 0.67 0.22 -1.57
C7 1.08 -0.62 -0.36
C8 0.58 -2.07 -0.30
C9 0.85 -2.74 -1.65
C10 1.35 -2.84 0.78
C11 -0.91 -2.13 0.00
C12 0.69 0.26 0.83
O13 0.68 -0.07 1.99
H14 -1.65 0.86 2.59
H15 -1.17 2.56 2.68
H16 -2.86 2.12 2.36
H17 -1.00 4.20 0.75
H18 -2.66 3.97 0.17
H19 -1.32 3.87 -0.97
H20 0.75 2.41 0.98
H21 0.30 2.37 -1.75
H22 1.89 1.95 -1.12
H23 -0.38 0.03 -1.82
H24 1.27 -0.01 -2.46
H25 2.18 -0.64 -0.32
H26 1.90 -2.66 -1.93
H27 0.59 -3.80 -1.60
H28 0.25 -2.29 -2.45
H29 2.42 -2.86 0.55
H30 1.00 -3.88 0.81
H31 1.21 -2.39 1.75
H32 -1.50 -1.56 -0.72
H33 -1.26 -3.16 -0.04
H34 -1.12 -1.74 1.00

**C=C[C@@H](COC)OC/C=C\CC(=O)O**

2.84 eV higher:
atom x y z
C1 -2.39 2.41 -2.01
C2 -1.99 1.78 -0.89
C3 -0.71 1.13 -0.57
C4 -0.17 1.73 0.78
O5 1.23 1.38 0.81
C6 1.75 1.51 2.25
O7 -0.72 -0.30 -0.49
C8 -0.64 -0.90 -1.61
C9 -0.48 -2.41 -1.30
C10 0.50 -2.92 -0.59
C11 1.56 -2.08 0.06
C12 1.30 -1.94 1.58
O13 1.98 -2.35 2.51
O14 0.08 -1.34 1.94
H15 -1.39 2.67 -2.74
H16 -3.27 2.93 -2.24
H17 -2.78 1.44 -0.18
H18 0.11 1.45 -1.38
H19 -0.78 1.36 1.55
H20 -0.21 2.78 0.77
H21 2.68 1.22 2.16
H22 1.61 2.64 2.35
H23 1.15 1.01 2.91
H24 -1.52 -0.73 -2.26
H25 0.29 -0.55 -2.16
H26 -1.17 -3.08 -1.82
H27 0.48 -3.93 -0.37
H28 1.62 -1.14 -0.26
H29 2.50 -2.58 0.08
H30 -0.21 -1.07 1.12

Relaxed:
atom x y z
C1 -2.28 2.45 -2.02
C2 -2.04 1.75 -0.91
C3 -0.70 1.19 -0.56
C4 -0.17 1.72 0.75
O5 1.17 1.31 0.87
C6 1.69 1.55 2.17
O7 -0.77 -0.23 -0.42
C8 -0.61 -0.93 -1.65
C9 -0.48 -2.39 -1.36
C10 0.48 -2.90 -0.57
C11 1.54 -2.12 0.13
C12 1.26 -1.98 1.62
O13 1.99 -2.38 2.48
O14 0.10 -1.38 1.92
H15 -1.49 2.65 -2.73
H16 -3.26 2.84 -2.24
H17 -2.84 1.54 -0.20
H18 0.02 1.44 -1.34
H19 -0.77 1.33 1.58
H20 -0.24 2.82 0.77
H21 2.72 1.20 2.17
H22 1.66 2.61 2.41
H23 1.12 0.98 2.91
H24 -1.47 -0.74 -2.30
H25 0.28 -0.55 -2.16
H26 -1.21 -3.06 -1.79
H27 0.48 -3.97 -0.39
H28 1.62 -1.11 -0.28
H29 2.51 -2.61 0.05
H30 -0.30 -1.03 1.11

**O=C(N[SiH3])NC(F)(F)F**

0.28 eV higher:
atom x y z
O1 1.27 0.16 1.50
C2 0.32 0.16 0.74
N3 0.52 0.04 -0.63
Si4 2.16 -0.23 -1.15
N5 -0.98 0.43 1.23
C6 -2.13 0.04 0.49
F7 -2.18 -1.26 0.23
F8 -3.17 0.35 1.29
F9 -2.27 0.68 -0.61
H10 -0.26 0.17 -1.20
H11 3.03 0.90 -0.81
H12 1.99 -0.30 -2.65
H13 2.67 -1.50 -0.62
H14 -1.03 0.40 2.19

Relaxed:
atom x y z
O1 1.27 0.14 1.52
C2 0.34 0.18 0.73
N3 0.52 0.04 -0.61
Si4 2.16 -0.23 -1.17
N5 -0.96 0.42 1.20
C6 -2.13 0.04 0.54
F7 -2.18 -1.26 0.23
F8 -3.17 0.32 1.31
F9 -2.27 0.69 -0.63
H10 -0.26 0.18 -1.23
H11 3.03 0.90 -0.82
H12 2.00 -0.32 -2.64
H13 2.68 -1.49 -0.63
H14 -1.02 0.38 2.20

**NC[C@@H](O)[C@@H](O)Cc1ccc(C(F)(F)F)cc1**

Relaxed:
atom x y z
N1 -0.21 -3.52 -1.36
C2 -0.87 -2.22 -1.22
C3 -1.00 -1.84 0.25
O4 -1.85 -2.77 0.90
C5 0.33 -1.77 1.00
O6 0.85 -3.08 1.19
C7 1.37 -0.85 0.37
C8 0.91 0.57 0.25
C9 0.63 1.32 1.40
C10 0.19 2.63 1.31
C11 0.03 3.22 0.06
C12 -0.49 4.62 -0.04
F13 -0.09 5.23 -1.16
F14 -1.83 4.65 -0.04
F15 -0.09 5.38 0.99
C16 0.31 2.50 -1.09
C17 0.75 1.18 -0.99
H18 -0.86 -4.25 -1.07
H19 0.01 -3.71 -2.33
H20 -1.87 -2.20 -1.66
H21 -0.27 -1.47 -1.74
H22 -1.49 -0.86 0.30
H23 -1.26 -3.39 1.35
H24 0.10 -1.40 2.01
H25 0.88 -3.47 0.30
H26 1.65 -1.24 -0.61
H27 2.26 -0.91 0.99
H28 0.77 0.87 2.37
H29 -0.02 3.20 2.21
H30 0.20 2.96 -2.06
H31 0.98 0.63 -1.89

2.44 eV higher:
atom x y z
N1 -0.19 -3.55 -1.37
C2 -0.82 -2.24 -1.22
C3 -1.02 -1.82 0.23
O4 -1.84 -2.78 0.93
C5 0.39 -1.79 1.07
O6 0.88 -3.06 1.23
C7 1.37 -0.83 0.36
C8 0.96 0.56 0.18
C9 0.66 1.23 1.39
C10 0.25 2.63 1.28
C11 0.01 3.11 0.09
C12 -0.38 4.60 0.03
F13 -0.14 5.30 -1.18
F14 -1.85 4.62 -0.06
F15 -0.06 5.40 1.05
C16 0.32 2.45 -1.10
C17 0.72 1.24 -1.03
H18 -0.89 -4.22 -1.04
H19 0.03 -3.72 -2.27
H20 -1.91 -2.18 -1.70
H21 -0.24 -1.51 -1.65
H22 -1.56 -0.85 0.33
H23 -1.27 -3.38 1.40
H24 0.12 -1.39 1.99
H25 0.90 -3.46 0.28
H26 1.67 -1.26 -0.71
H27 2.28 -0.87 0.97
H28 0.75 0.87 2.39
H29 0.01 3.16 2.17
H30 0.15 2.83 -2.05
H31 0.90 0.64 -1.92

**CC(=O)N[C@@H]1CC[C@@H]1Cc1ccccc1**

Relaxed:
atom x y z
C1 -0.51 -2.68 1.04
C2 0.72 -1.85 0.78
O3 1.63 -2.22 0.06
N4 0.74 -0.63 1.41
C5 1.72 0.37 1.06
C6 1.90 1.54 2.03
C7 2.13 2.45 0.81
C8 1.44 1.39 -0.08
C9 -0.03 1.70 -0.31
C10 -0.86 0.61 -0.95
C11 -2.22 0.51 -0.66
C12 -3.02 -0.45 -1.26
C13 -2.46 -1.35 -2.16
C14 -1.11 -1.27 -2.46
C15 -0.31 -0.30 -1.86
H16 -0.95 -2.48 2.01
H17 -0.25 -3.73 0.95
H18 -1.24 -2.43 0.27
H19 -0.10 -0.33 1.86
H20 2.65 -0.15 0.87
H21 0.97 1.79 2.54
H22 2.69 1.46 2.77
H23 3.19 2.55 0.57
H24 1.67 3.44 0.83
H25 1.93 1.17 -1.02
H26 -0.09 2.60 -0.93
H27 -0.50 1.98 0.64
H28 -2.66 1.21 0.05
H29 -4.07 -0.51 -1.02
H30 -3.08 -2.11 -2.63
H31 -0.66 -1.97 -3.15
H32 0.74 -0.28 -2.08

1.14 eV higher:
atom x y z
C1 -0.51 -2.68 1.04
C2 0.72 -1.85 0.78
O3 1.63 -2.22 0.06
N4 0.74 -0.63 1.41
C5 1.72 0.37 1.06
C6 1.74 1.56 1.89
C7 2.13 2.45 0.81
C8 1.44 1.39 -0.08
C9 -0.03 1.70 -0.31
C10 -0.86 0.61 -0.95
C11 -2.22 0.51 -0.66
C12 -3.02 -0.45 -1.26
C13 -2.46 -1.35 -2.16
C14 -1.11 -1.27 -2.46
C15 -0.31 -0.30 -1.86
H16 -0.95 -2.48 2.01
H17 -0.25 -3.73 0.95
H18 -1.24 -2.43 0.27
H19 -0.10 -0.33 1.86
H20 2.65 -0.15 0.87
H21 0.97 1.79 2.54
H22 2.69 1.46 2.77
H23 3.19 2.55 0.57
H24 1.67 3.44 0.83
H25 1.93 1.17 -1.02
H26 -0.09 2.60 -0.93
H27 -0.50 1.98 0.64
H28 -2.66 1.21 0.05
H29 -4.07 -0.51 -1.02
H30 -3.08 -2.11 -2.63
H31 -0.66 -1.97 -3.15
H32 0.74 -0.28 -2.08